# Bond lengths and angles, computed (gas phase, atoms numbered as in the SMILES, hydrogens last)

## C[S@@](=O)c1ccc(O)cc1

bond,length (Å)
C1-S2,1.800
S2=O3,1.482
S2-C4,1.787
C4:C5,1.393
C5:C6,1.386
C6:C7,1.394
C7-O8,1.361
C7:C9,1.391
C9:C10,1.391
C10:C4,1.386

angle,value (degrees)
C1-S2-O3,106.1
C1-S2-C4,96.3
O3-S2-C4,106.8
S2-C4-C5,121.0
S2-C4-C10,118.2
C5-C4-C10,120.8
C4-C5-C6,119.8
C5-C6-C7,119.5
C6-C7-O8,117.0
C6-C7-C9,120.5
O8-C7-C9,122.5
C7-C9-C10,119.8
C9-C10-C4,119.5

## C[S@@](=O)c1ccc([Si](C)(C)C)cc1

bond,length (Å)
C1-S2,1.801
S2=O3,1.481
S2-C4,1.791
C4:C5,1.392
C5:C6,1.388
C6:C7,1.404
C7-Si8,1.877
Si8-C9,1.866
Si8-C10,1.868
Si8-C11,1.867
C7:C12,1.399
C12:C13,1.393
C13:C4,1.385

angle,value (degrees)
C1-S2-O3,106.2
C1-S2-C4,95.8
O3-S2-C4,107.2
S2-C4-C5,120.4
S2-C4-C13,118.4
C5-C4-C13,121.1
C4-C5-C6,119.1
C5-C6-C7,121.5
C6-C7-Si8,120.2
C6-C7-C12,117.7
Si8-C7-C12,122.1
C7-Si8-C9,109.2
C7-Si8-C10,108.7
C7-Si8-C11,108.9

## CSc1ccc(-c2ccco2)cc1

bond,length (Å)
C1-S2,1.795
S2-C3,1.757
C3:C4,1.393
C4:C5,1.392
C5:C6,1.393
C6-C7,1.454
C7:C8,1.363
C8:C9,1.429
C9:C10,1.355
C10:O11,1.359
C6:C12,1.401
C12:C13,1.381
C13:C3,1.401
O11:C7,1.364

angle,value (degrees)
C1-S2-C3,102.6
S2-C3-C4,124.7
S2-C3-C13,116.5
C4-C3-C13,118.8
C3-C4-C5,120.4
C4-C5-C6,121.0
C5-C6-C7,121.3
C5-C6-C12,118.4
C7-C6-C12,120.3
C6-C7-C8,133.2
C6-C7-O11,117.1
C8-C7-O11,109.7
C7-C8-C9,106.5
C8-C9-C10,106.0

## CSc1ccc(C(N)=O)cc1

bond,length (Å)
C1-S2,1.795
S2-C3,1.755
C3:C4,1.400
C4:C5,1.385
C5:C6,1.397
C6-C7,1.492
C7-N8,1.368
C7=O9,1.217
C6:C10,1.391
C10:C11,1.389
C11:C3,1.396

angle,value (degrees)
C1-S2-C3,102.8
S2-C3-C4,116.5
S2-C3-C11,124.4
C4-C3-C11,119.1
C3-C4-C5,120.4
C4-C5-C6,120.5
C5-C6-C7,123.4
C5-C6-C10,118.9
C7-C6-C10,117.7
C6-C7-N8,116.2
C6-C7-O9,122.0
N8-C7-O9,121.8
C6-C10-C11,120.9
C10-C11-C3,120.1